Relaxed molecules, computed positions (Å). Atoms in the order of the SMILES, hydrogens last

**OBCc1ccc(F)cc1**

O1: at (1.11, -1.52, 2.00)
B2: at (2.06, -1.31, 1.06)
C3: at (1.79, -0.46, -0.24)
C4: at (0.39, 0.07, -0.35)
C5: at (0.03, 1.28, 0.25)
C6: at (-1.28, 1.75, 0.21)
C7: at (-2.23, 1.00, -0.45)
F8: at (-3.49, 1.45, -0.50)
C9: at (-1.92, -0.20, -1.06)
C10: at (-0.61, -0.66, -1.00)
H11: at (0.28, -1.09, 1.77)
H12: at (3.12, -1.81, 1.27)
H13: at (2.52, 0.36, -0.25)
H14: at (2.04, -1.07, -1.11)
H15: at (0.79, 1.86, 0.76)
H16: at (-1.55, 2.69, 0.67)
H17: at (-2.69, -0.76, -1.56)
H18: at (-0.35, -1.60, -1.47)

Angles: O1–B2–C3 122°, B2–C3–C4 114°, C3–C4–C5 121°, C3–C4–C10 121°, C5–C4–C10 118°, C4–C5–C6 121°, C5–C6–C7 119°, C6–C7–F8 119°, C6–C7–C9 122°, F8–C7–C9 119°, C7–C9–C10 119°, C4–C10–C9 121°

**C=CCCC(=O)/C=C(/O)C#CC**

C1: at (-3.21, -2.39, 1.61)
C2: at (-2.20, -1.95, 0.86)
C3: at (-0.82, -2.53, 0.89)
C4: at (0.22, -1.54, 1.40)
C5: at (0.49, -0.39, 0.45)
O6: at (0.00, -0.36, -0.67)
C7: at (1.38, 0.64, 0.98)
C8: at (1.77, 1.73, 0.28)
O9: at (2.61, 2.62, 0.89)
C10: at (1.38, 2.06, -1.04)
C11: at (1.11, 2.44, -2.16)
C12: at (0.73, 2.81, -3.51)
H13: at (-4.19, -1.94, 1.57)
H14: at (-3.08, -3.23, 2.29)
H15: at (-2.36, -1.11, 0.19)
H16: at (-0.82, -3.42, 1.52)
H17: at (-0.54, -2.84, -0.12)
H18: at (-0.08, -1.13, 2.37)
H19: at (1.18, -2.05, 1.57)
H20: at (1.77, 0.53, 1.98)
H21: at (2.78, 3.33, 0.27)
H22: at (0.78, 3.89, -3.65)
H23: at (1.40, 2.34, -4.24)
H24: at (-0.29, 2.49, -3.72)

Angles: C1–C2–C3 124°, C2–C3–C4 113°, C3–C4–C5 114°, C4–C5–O6 121°, C4–C5–C7 115°, O6–C5–C7 124°, C5–C7–C8 124°, C7–C8–O9 118°, C7–C8–C10 126°, O9–C8–C10 116°, C8–C10–C11 174°, C10–C11–C12 176°

**C=C(C)CC=C=CO**

C1: at (-2.51, 0.77, -1.06)
C2: at (-1.45, 0.66, -0.25)
C3: at (-1.57, 0.57, 1.24)
C4: at (-0.05, 0.61, -0.80)
C5: at (0.58, -0.75, -0.59)
C6: at (1.66, -0.97, 0.12)
C7: at (2.74, -1.18, 0.83)
O8: at (4.02, -1.18, 0.36)
H9: at (-2.39, 0.84, -2.13)
H10: at (-3.51, 0.79, -0.66)
H11: at (-1.10, -0.34, 1.61)
H12: at (-1.06, 1.40, 1.72)
H13: at (-2.62, 0.57, 1.55)
H14: at (0.58, 1.36, -0.32)
H15: at (-0.07, 0.83, -1.87)
H16: at (0.07, -1.59, -1.06)
H17: at (2.70, -1.39, 1.89)
H18: at (4.00, -1.00, -0.58)

Angles: C1–C2–C3 123°, C1–C2–C4 121°, C3–C2–C4 116°, C2–C4–C5 111°, C4–C5–C6 125°, C5–C6–C7 180°, C6–C7–O8 126°

**CC(=O)O/C=C(\O)CC=O**

C1: at (1.58, -2.69, 1.68)
C2: at (1.62, -1.27, 1.22)
O3: at (2.46, -0.46, 1.49)
O4: at (0.56, -1.01, 0.40)
C5: at (0.47, 0.27, -0.11)
C6: at (-0.60, 0.55, -0.86)
O7: at (-1.58, -0.35, -1.12)
C8: at (-0.87, 1.88, -1.47)
C9: at (-2.10, 2.53, -0.88)
O10: at (-2.91, 3.13, -1.53)
H11: at (0.62, -2.90, 2.15)
H12: at (1.69, -3.36, 0.83)
H13: at (2.39, -2.86, 2.39)
H14: at (1.26, 0.96, 0.12)
H15: at (-1.36, -1.18, -0.68)
H16: at (-1.00, 1.80, -2.55)
H17: at (-0.02, 2.54, -1.27)
H18: at (-2.21, 2.42, 0.21)

Angles: C1–C2–O3 126°, C1–C2–O4 110°, O3–C2–O4 123°, C2–O4–C5 117°, O4–C5–C6 117°, C5–C6–O7 123°, C5–C6–C8 124°, O7–C6–C8 113°, C6–C8–C9 112°, C8–C9–O10 124°